**Computed bond dissociation enthalpies of COCOC(=O)CCl (gas phase, 298.15 K, machine-learned potential, ±0.5 kcal/mol)**

bond: radicals formed, bond dissociation enthalpy (kcal/mol)
C-O: [CH3] + [O]COC(=O)CCl, 83.2
C-O: C[O] + [CH2]OC(=O)CCl, 89.4
C-O: [CH2]OC + [O]C(=O)CCl, 90.5
C-O: COC[O] + O=[C]CCl, 95.2
C-C: COCO[C]=O + [CH2]Cl, 86.5
C-Cl: [CH2]C(=O)OCOC + [Cl], 76.8
C-H: [CH2]OCOC(=O)CCl + [H], 98.3
C-H: CO[CH]OC(=O)CCl + [H], 98.7
C-H: COCOC(=O)[CH]Cl + [H], 91.6